Calculated conformers (isolated molecules, atoms numbered as in the SMILES, hydrogens last, machine-learned potential, ±0.4 kJ/mol)

CC#CCC(=O)[C@@H](O)[Si](C)(C)C:

conformer: shape | energy above the lowest (kJ/mol)
1: C3-C4-C5-O6 150°; C4-C5-C7-O8 173°; C5-C7-O8-H19 4°; C5-C7-Si9-C10 -50°; hydrogen bond O8-H···O6 1.98 Å | 0.0
2: C3-C4-C5-O6 149°; C4-C5-C7-O8 173°; C5-C7-O8-H19 4°; C5-C7-Si9-C10 -169°; hydrogen bond O8-H···O6 1.98 Å | 0.1
3: C3-C4-C5-O6 152°; C4-C5-C7-O8 171°; C5-C7-O8-H19 6°; C5-C7-Si9-C10 65°; hydrogen bond O8-H···O6 1.99 Å | 0.1
4: C3-C4-C5-O6 -72°; C4-C5-C7-O8 173°; C5-C7-O8-H19 1°; C5-C7-Si9-C10 -52°; hydrogen bond O8-H···O6 1.99 Å | 1.7

CCOCC(N)(N)c1cc([C@@H](C)CCN)nc(O)c1C(F)F:

1: C1-C2-O3-C4 -180°; C2-O3-C4-C5 -179°; O3-C4-C5-N6 63°; C4-C5-N6-H30 -171°; C4-C5-N7-H32 177° | 0.0
2: C1-C2-O3-C4 -70°; C2-O3-C4-C5 -168°; O3-C4-C5-N6 -60°; C4-C5-N6-H30 -53°; C4-C5-N7-H32 -55° | 9.2
3: C1-C2-O3-C4 -71°; C2-O3-C4-C5 -155°; O3-C4-C5-N6 180°; C4-C5-N6-H30 -179°; C4-C5-N7-H32 -61°; hydrogen bond N15-H···N16 2.24 Å | 17.7
4: C1-C2-O3-C4 -178°; C2-O3-C4-C5 -170°; O3-C4-C5-N6 -60°; C4-C5-N6-H30 -173°; C4-C5-N7-H32 68° | 20.3
5: C1-C2-O3-C4 -78°; C2-O3-C4-C5 -115°; O3-C4-C5-N6 -66°; C4-C5-N6-H30 53°; C4-C5-N7-H32 -65° | 20.8

COC[C@@H]1C=C(c2ccc(C(F)(F)F)cc2)C1:

1: C1-O2-C3-C4 -180°; O2-C3-C4-C5 171°; C5-C6-C7-C8 -179°; C9-C10-C11-F12 -130° | 0.0
2: C1-O2-C3-C4 179°; O2-C3-C4-C5 171°; C5-C6-C7-C8 179°; C9-C10-C11-F12 88° | 0.1
3: C1-O2-C3-C4 179°; O2-C3-C4-C5 50°; C5-C6-C7-C8 1°; C9-C10-C11-F12 -32° | 2.8
4: C1-O2-C3-C4 78°; O2-C3-C4-C5 167°; C5-C6-C7-C8 3°; C9-C10-C11-F12 89° | 5.1
5: C1-O2-C3-C4 -93°; O2-C3-C4-C5 53°; C5-C6-C7-C8 -178°; C9-C10-C11-F12 153° | 7.1

CC(C)(C)CNc1cccc(C(=O)O)c1:

1: C1-C2-C5-N6 60°; C2-C5-N6-C7 -111°; C5-N6-C7-C8 -160°; C10-C11-C12-O13 -178°; C11-C12-O14-H31 -180° | 0.0
2: C1-C2-C5-N6 60°; C2-C5-N6-C7 178°; C5-N6-C7-C8 -167°; C10-C11-C12-O13 179°; C11-C12-O14-H31 180° | 0.0
3: C1-C2-C5-N6 62°; C2-C5-N6-C7 -178°; C5-N6-C7-C8 -16°; C10-C11-C12-O13 179°; C11-C12-O14-H31 180° | 0.7
4: C1-C2-C5-N6 59°; C2-C5-N6-C7 89°; C5-N6-C7-C8 -166°; C10-C11-C12-O13 178°; C11-C12-O14-H31 180° | 1.2
5: C1-C2-C5-N6 59°; C2-C5-N6-C7 179°; C5-N6-C7-C8 166°; C10-C11-C12-O13 0°; C11-C12-O14-H31 -180° | 1.2

C#Cc1ccc(S(N)(=O)=O)c(NC(=O)n2nnc(B(O)O)n2)c1:

1: C5-C6-S7-N8 -113°; C6-S7-N8-H27 101°; C6-C11-N12-C13 -156°; C11-N12-C13-O14 -7°; N12-C13-N15-N16 -13°; hydrogen bond N12-H···O10 1.99 Å | 0.0
2: C5-C6-S7-N8 113°; C6-S7-N8-H27 78°; C6-C11-N12-C13 149°; C11-N12-C13-O14 17°; N12-C13-N15-N16 30°; hydrogen bond N12-H···O10 1.96 Å | 1.1
3: C5-C6-S7-N8 -129°; C6-S7-N8-H27 92°; C6-C11-N12-C13 154°; C11-N12-C13-O14 4°; N12-C13-N15-N16 -180° | 1.1
4: C5-C6-S7-N8 116°; C6-S7-N8-H27 -113°; C6-C11-N12-C13 144°; C11-N12-C13-O14 19°; N12-C13-N15-N16 -158°; hydrogen bond N12-H···O9 2.01 Å | 20.0
5: C5-C6-S7-N8 130°; C6-S7-N8-H27 140°; C6-C11-N12-C13 -157°; C11-N12-C13-O14 -4°; N12-C13-N15-N16 179° | 25.5

C=C[C@@H]1CCCC[C@H]1C=O:

1: C1-C2-C3-C4 -117°; C7-C8-C9-O10 -98°; C2 on C3 equatorial; C9 on C8 equatorial | 0.0
2: C1-C2-C3-C4 115°; C7-C8-C9-O10 -97°; C2 on C3 equatorial; C9 on C8 equatorial | 0.8
3: C1-C2-C3-C4 2°; C7-C8-C9-O10 -108°; C2 on C3 equatorial; C9 on C8 equatorial | 3.7
4: C1-C2-C3-C4 -7°; C7-C8-C9-O10 134°; C2 on C3 axial; C9 on C8 axial | 6.1
5: C1-C2-C3-C4 -121°; C7-C8-C9-O10 -4° | 20.8